Conformers, calculated (isolated molecules, atoms numbered as in the SMILES, hydrogens last, ±0.1 kcal/mol)

C[C@@H](O)COP(=O)(O)O:

conformer: shape | relative energy (kcal/mol)
1: C1-C2-O3-H14 169°; C1-C2-C4-O5 -61°; C2-C4-O5-P6 -76°; C4-O5-P6-O7 -27°; O5-P6-O8-H17 -66°; hydrogen bond O8-H···O3 2.01 Å | 0.00
2: C1-C2-O3-H14 74°; C1-C2-C4-O5 180°; C2-C4-O5-P6 76°; C4-O5-P6-O7 26°; O5-P6-O8-H17 64°; hydrogen bond O8-H···O3 2.02 Å | 0.11
3: C1-C2-O3-H14 75°; C1-C2-C4-O5 -179°; C2-C4-O5-P6 76°; C4-O5-P6-O7 24°; O5-P6-O8-H17 74°; hydrogen bond O3-H···O7 2.27 Å; hydrogen bond O9-H···O3 2.03 Å | 0.68
4: C1-C2-O3-H14 35°; C1-C2-C4-O5 -58°; C2-C4-O5-P6 -62°; C4-O5-P6-O7 87°; O5-P6-O8-H17 -138°; hydrogen bond O3-H···O7 2.05 Å; hydrogen bond O9-H···O3 2.15 Å | 0.88
5: C1-C2-O3-H14 -56°; C1-C2-C4-O5 175°; C2-C4-O5-P6 99°; C4-O5-P6-O7 40°; O5-P6-O8-H17 44°; hydrogen bond O8-H···O3 1.84 Å | 2.21

C[C@@H]1CO[C@@H](CCO)[C@@H]1[C@@H](C)c1ccccn1:

1: O4-C5-C6-C7 -59°; C5-C6-C7-O8 71°; C6-C7-O8-H29 -44°; C5-C9-C10-C11 58°; C9-C10-C12-C13 -56°; hydrogen bond O8-H···O4 1.96 Å | 0.00
2: O4-C5-C6-C7 47°; C5-C6-C7-O8 -74°; C6-C7-O8-H29 42°; C5-C9-C10-C11 60°; C9-C10-C12-C13 134°; hydrogen bond O8-H···O4 1.95 Å | 0.52
3: O4-C5-C6-C7 -157°; C5-C6-C7-O8 -67°; C6-C7-O8-H29 70°; C5-C9-C10-C11 -46°; C9-C10-C12-C13 170°; hydrogen bond O8-H···N17 1.88 Å | 0.65
4: O4-C5-C6-C7 -52°; C5-C6-C7-O8 -56°; C6-C7-O8-H29 79°; C5-C9-C10-C11 59°; C9-C10-C12-C13 134° | 1.39
5: O4-C5-C6-C7 53°; C5-C6-C7-O8 -73°; C6-C7-O8-H29 47°; C5-C9-C10-C11 56°; C9-C10-C12-C13 -49°; hydrogen bond O8-H···O4 1.96 Å | 1.89

C[C@@H]1CO[C@@H](CCO)[C@H]1[C@H](C)c1ccccn1:

1: O4-C5-C6-C7 -56°; C5-C6-C7-O8 69°; C6-C7-O8-H29 -51°; C5-C9-C10-C11 -62°; C9-C10-C12-C13 78°; hydrogen bond O8-H···O4 1.96 Å | 0.00
2: O4-C5-C6-C7 -57°; C5-C6-C7-O8 73°; C6-C7-O8-H29 -48°; C5-C9-C10-C11 -87°; C9-C10-C12-C13 -121°; hydrogen bond O8-H···O4 1.95 Å | 1.37
3: O4-C5-C6-C7 55°; C5-C6-C7-O8 -69°; C6-C7-O8-H29 33°; C5-C9-C10-C11 -65°; C9-C10-C12-C13 -114°; hydrogen bond O8-H···O4 1.93 Å | 1.53
4: O4-C5-C6-C7 -55°; C5-C6-C7-O8 71°; C6-C7-O8-H29 -49°; C5-C9-C10-C11 75°; C9-C10-C12-C13 -80°; hydrogen bond O8-H···O4 1.94 Å | 1.86
5: O4-C5-C6-C7 -58°; C5-C6-C7-O8 -179°; C6-C7-O8-H29 -175°; C5-C9-C10-C11 -61°; C9-C10-C12-C13 -120° | 2.19

C[C@@H]1CO[C@H](CCO)[C@@H]1[C@@H](C)c1ccccn1:

1: O4-C5-C6-C7 55°; C5-C6-C7-O8 -73°; C6-C7-O8-H29 47°; C5-C9-C10-C11 67°; C9-C10-C12-C13 134°; hydrogen bond O8-H···O4 1.94 Å | 0.00
2: O4-C5-C6-C7 40°; C5-C6-C7-O8 47°; C6-C7-O8-H29 -74°; C5-C9-C10-C11 67°; C9-C10-C12-C13 -55° | 2.47
3: O4-C5-C6-C7 64°; C5-C6-C7-O8 66°; C6-C7-O8-H29 70°; C5-C9-C10-C11 67°; C9-C10-C12-C13 132° | 3.14
4: O4-C5-C6-C7 59°; C5-C6-C7-O8 177°; C6-C7-O8-H29 175°; C5-C9-C10-C11 67°; C9-C10-C12-C13 -57° | 3.64
5: O4-C5-C6-C7 60°; C5-C6-C7-O8 -73°; C6-C7-O8-H29 46°; C5-C9-C10-C11 173°; C9-C10-C12-C13 116°; hydrogen bond O8-H···O4 1.97 Å | 3.96

O=S(=O)([C@@H]1CC[C@@H]2CCCC[C@@H]2C1)[C@H]1C[C@@H](CCO)C1:

1: O1-S2-C4-C5 55°; O1-S2-C14-C15 -31°; C15-C16-C17-C18 171°; C16-C17-C18-O19 62°; C17-C18-O19-H46 -179°; S2 on C4 equatorial; C8 on C7 axial; C11 on C12 equatorial; C6 on C7 equatorial; C13 on C12 axial | 0.00
2: O1-S2-C4-C5 -63°; O1-S2-C14-C15 -52°; C15-C16-C17-C18 179°; C16-C17-C18-O19 -68°; C17-C18-O19-H46 63°; S2 on C4 equatorial; C8 on C7 axial; C11 on C12 equatorial; C6 on C7 equatorial; C13 on C12 axial | 1.08
3: O1-S2-C4-C5 -179°; O1-S2-C14-C15 -51°; C15-C16-C17-C18 40°; C16-C17-C18-O19 63°; C17-C18-O19-H46 -93°; hydrogen bond O19-H···O1 1.93 Å | 3.74
4: O1-S2-C4-C5 -59°; O1-S2-C14-C15 166°; C15-C16-C17-C18 55°; C16-C17-C18-O19 -69°; C17-C18-O19-H46 -63°; S2 on C4 equatorial; C8 on C7 axial; C11 on C12 equatorial; C6 on C7 equatorial; C13 on C12 axial | 3.84
5: O1-S2-C4-C5 -60°; O1-S2-C14-C15 165°; C15-C16-C17-C18 172°; C16-C17-C18-O19 178°; C17-C18-O19-H46 62°; S2 on C4 equatorial; C8 on C7 axial; C11 on C12 equatorial; C6 on C7 equatorial; C13 on C12 axial | 4.02

O=S(=O)([C@@H]1CC[C@H]2CCCC[C@@H]2C1)[C@H]1C[C@H](CCO)C1:

1: O1-S2-C4-C5 180°; O1-S2-C14-C15 -57°; C15-C16-C17-C18 69°; C16-C17-C18-O19 64°; C17-C18-O19-H46 -176°; S2 on C4 equatorial; C8 on C7 equatorial; C11 on C12 equatorial; C6 on C7 equatorial; C13 on C12 equatorial | 0.00
2: O1-S2-C4-C5 -47°; O1-S2-C14-C15 -160°; C15-C16-C17-C18 73°; C16-C17-C18-O19 -64°; C17-C18-O19-H46 178°; S2 on C4 equatorial; C8 on C7 equatorial; C11 on C12 equatorial; C6 on C7 equatorial; C13 on C12 equatorial | 0.27
3: O1-S2-C4-C5 -171°; O1-S2-C14-C15 -157°; C15-C16-C17-C18 69°; C16-C17-C18-O19 -177°; C17-C18-O19-H46 -179°; S2 on C4 equatorial; C8 on C7 equatorial; C11 on C12 equatorial; C6 on C7 equatorial; C13 on C12 equatorial | 0.49
4: O1-S2-C4-C5 -58°; O1-S2-C14-C15 -71°; C15-C16-C17-C18 178°; C16-C17-C18-O19 62°; C17-C18-O19-H46 -72°; S2 on C4 equatorial; C8 on C7 equatorial; C11 on C12 equatorial; C6 on C7 equatorial; C13 on C12 equatorial | 0.81
5: O1-S2-C4-C5 178°; O1-S2-C14-C15 65°; C15-C16-C17-C18 -176°; C16-C17-C18-O19 70°; C17-C18-O19-H46 74°; S2 on C4 equatorial; C8 on C7 equatorial; C11 on C12 equatorial; C6 on C7 equatorial; C13 on C12 equatorial | 1.33